## Calculated geometry (gas phase, Å, at the energy minimum)

### Clc1ccc(C=C=Cc2ccco2)cc1, C13H9ClO

Rotational constants (GHz): 1.504, 0.186, 0.176

24
Clc1ccc(C=C=Cc2ccco2)cc1
Cl 5.531 -0.163 1.668
C 3.991 0.339 1.058
C 2.842 -0.327 1.472
C 1.610 0.074 0.980
C 1.511 1.137 0.077
C 0.215 1.583 -0.456
C -0.948 1.100 -0.093
C -2.102 0.609 0.298
C -2.761 -0.533 -0.301
C -3.935 -1.156 -0.005
C -4.059 -2.239 -0.930
C -2.954 -2.188 -1.713
O -2.150 -1.155 -1.346
C 2.678 1.786 -0.324
C 3.921 1.395 0.162
H 2.920 -1.149 2.168
H 0.713 -0.443 1.294
H 0.241 2.368 -1.205
H -2.623 1.069 1.129
H -4.620 -0.875 0.775
H -4.858 -2.955 -1.001
H -2.604 -2.784 -2.535
H 2.617 2.608 -1.025
H 4.823 1.900 -0.149

### FC(F)(F)C=C=CCCl, C5H4ClF3

Rotational constants (GHz): 4.240, 0.441, 0.440

13
FC(F)(F)C=C=CCCl
F 2.877 0.936 -1.542
C 1.566 0.667 -1.592
F 1.072 1.347 -2.635
F 1.431 -0.631 -1.857
C 0.889 1.070 -0.322
C 0.258 0.212 0.433
C -0.381 -0.649 1.178
C -1.830 -0.955 0.986
Cl -2.751 -0.549 2.466
H 0.962 2.118 -0.065
H 0.146 -1.170 1.967
H -2.253 -0.380 0.170
H -1.987 -2.015 0.811

### FC(F)(F)C=C=Cc1ccccc1, C10H7F3

Rotational constants (GHz): 2.209, 0.328, 0.306

20
FC(F)(F)C=C=Cc1ccccc1
F -1.988 0.549 -2.901
C -1.615 1.823 -2.829
F -0.644 2.014 -3.734
F -2.655 2.573 -3.220
C -1.151 2.216 -1.464
C -1.150 1.381 -0.460
C -1.139 0.536 0.540
C -0.017 -0.349 0.887
C -0.131 -1.183 1.999
C 0.909 -2.035 2.354
C 2.074 -2.062 1.597
C 2.194 -1.233 0.484
C 1.157 -0.383 0.129
H -0.816 3.241 -1.367
H -2.025 0.477 1.163
H -1.040 -1.164 2.587
H 0.808 -2.677 3.217
H 2.883 -2.725 1.869
H 3.096 -1.253 -0.110
H 1.251 0.255 -0.739

### FC(F)(F)OC=C=Cc1ccc(C(F)(F)F)cc1, C11H6F6O

Rotational constants (GHz): 1.045, 0.151, 0.144

24
FC(F)(F)OC=C=Cc1ccc(C(F)(F)F)cc1
F -1.880 2.842 -4.082
C -1.624 1.775 -3.351
F -1.024 2.166 -2.228
F -2.779 1.208 -3.012
O -0.844 0.957 -4.093
C -0.394 -0.226 -3.511
C -0.712 -0.681 -2.331
C -1.011 -1.140 -1.138
C -0.279 -0.815 0.093
C -0.687 -1.389 1.297
C -0.024 -1.096 2.484
C 1.053 -0.222 2.466
C 1.800 0.108 3.723
F 1.911 1.432 3.894
F 3.048 -0.380 3.696
F 1.207 -0.386 4.812
C 1.472 0.359 1.269
C 0.809 0.065 0.092
H 0.270 -0.733 -4.192
H -1.867 -1.799 -1.035
H -1.530 -2.066 1.306
H -0.347 -1.540 3.413
H 2.309 1.042 1.267
H 1.124 0.520 -0.838

### FC(F)(F)c1ccc(C=C=CCCl)cc1, C11H8ClF3

Rotational constants (GHz): 1.147, 0.186, 0.167

23
FC(F)(F)c1ccc(C=C=CCCl)cc1
F -1.300 -4.732 0.476
C -0.559 -3.848 1.150
F 0.672 -4.364 1.264
F -1.062 -3.781 2.392
C -0.537 -2.503 0.490
C 0.427 -1.574 0.881
C 0.443 -0.314 0.311
C -0.504 0.037 -0.659
C -0.509 1.364 -1.292
C 0.406 2.284 -1.093
C 1.324 3.189 -0.875
C 1.212 4.197 0.220
Cl 2.528 3.963 1.418
C -1.465 -0.901 -1.036
C -1.485 -2.168 -0.465
H 1.161 -1.843 1.627
H 1.189 0.408 0.614
H -1.324 1.579 -1.975
H 2.213 3.221 -1.495
H 1.326 5.210 -0.154
H 0.273 4.103 0.754
H -2.200 -0.638 -1.784
H -2.229 -2.890 -0.767

### FC(F)(F)c1ccc(C=C=C[SiH3])cc1, C10H9F3Si

Rotational constants (GHz): 1.640, 0.214, 0.201

23
FC(F)(F)c1ccc(C=C=C[SiH3])cc1
F 1.590 -2.068 -4.018
C 0.324 -1.892 -3.609
F -0.362 -1.435 -4.661
F -0.156 -3.107 -3.316
C 0.245 -0.963 -2.437
C 0.037 0.395 -2.636
C 0.012 1.254 -1.544
C 0.195 0.770 -0.248
C 0.152 1.707 0.882
C 0.299 1.360 2.141
C 0.384 0.992 3.392
Si -1.145 0.529 4.348
C 0.406 -0.601 -0.065
C 0.432 -1.461 -1.149
H -0.111 0.780 -3.634
H -0.156 2.312 -1.699
H -0.007 2.754 0.653
H 1.363 0.969 3.863
H -2.302 0.620 3.442
H -1.015 -0.846 4.868
H -1.324 1.442 5.493
H 0.548 -0.988 0.934
H 0.590 -2.520 -1.000